Conformers of N#CCC(=O)CC(=O)[N+](=O)[O-] (computed, isolated molecules, atoms numbered as in the SMILES, hydrogens last, machine-learned potential, ±0.1 kcal/mol)

conformer	shape	ΔE (kcal/mol)
1	C2-C3-C4-O5 144°; C3-C4-C6-C7 -143°; C4-C6-C7-O8 -121°; C6-C7-N9-O10 -178°	0.00
2	C2-C3-C4-O5 -154°; C3-C4-C6-C7 58°; C4-C6-C7-O8 3°; C6-C7-N9-O10 0°	1.30

15
N#CCC(=O)CC(=O)[N+](=O)[O-] conformer 1, 0.00 kcal/mol
N 0.9091 -2.6667 2.0206
C 1.1589 -2.0592 1.0699
C 1.4267 -1.2382 -0.1066
C 0.8907 0.1781 0.0387
O 1.4869 1.1201 -0.4142
C -0.4376 0.3636 0.7562
C -1.2134 1.4595 0.0951
O -1.6236 2.4741 0.5277
N -1.5130 1.1309 -1.4054
O -2.1094 1.9630 -2.0435
O -1.1207 0.0368 -1.7982
H 0.9227 -1.6786 -0.9697
H 2.4924 -1.1893 -0.3134
H -1.0199 -0.5560 0.7561
H -0.2499 0.6619 1.7867

15
N#CCC(=O)CC(=O)[N+](=O)[O-] conformer 2, 1.30 kcal/mol
N -1.1363 -1.6461 -1.9442
C -0.1111 -1.1299 -1.8085
C 1.1413 -0.4187 -1.5764
C 0.9660 0.8456 -0.7351
O 1.7501 1.7514 -0.8413
C -0.2040 0.9194 0.2279
C -0.1718 -0.2084 1.2116
O 0.6397 -1.0576 1.3426
N -1.3809 -0.2041 2.1858
O -2.1845 0.7042 2.0329
O -1.4165 -1.0902 3.0081
H 1.8251 -1.0753 -1.0365
H 1.6067 -0.1376 -2.5179
H -1.1525 0.8802 -0.3108
H -0.1712 1.8671 0.7620